A distorted molecule, computed positions (Å) and forces (eV/Å, ±0.009). Atoms in the order of the SMILES, hydrogens last

**C#CC/C=C\C=N\CC#C**

Energy above the relaxed shape: 0.469 eV

atom,x (Å),y (Å),z (Å),Fx (eV/Å),Fy (eV/Å),Fz (eV/Å)
C1,-1.956,1.515,-3.861,-0.251,1.627,-7.537
C2,-1.878,1.282,-2.730,0.142,-1.529,6.673
C3,-1.849,0.963,-1.254,-0.045,0.647,-1.330
C4,-0.789,1.792,-0.578,-0.845,-0.655,-0.296
C5,0.231,1.345,0.141,0.741,0.018,-0.031
C6,0.582,-0.037,0.334,0.514,-2.197,0.845
N7,1.592,-0.373,1.077,-0.677,1.153,-0.634
C8,1.878,-1.784,1.287,-2.192,0.193,-2.583
C9,1.688,-2.122,2.643,0.231,-1.207,3.733
C10,1.618,-2.467,3.818,0.028,0.746,-2.104
H11,-1.980,1.751,-4.959,0.007,-0.447,2.058
H12,-1.709,-0.099,-1.130,0.125,-0.248,0.054
H13,-2.838,1.201,-0.849,0.155,0.048,0.004
H14,-0.907,2.837,-0.707,-0.071,0.845,-0.039
H15,0.931,2.052,0.553,0.071,0.096,0.182
H16,-0.047,-0.864,-0.115,0.498,0.908,0.290
H17,1.146,-2.395,0.662,0.833,0.345,0.527
H18,2.860,-1.976,0.915,0.780,-0.243,0.011
H19,1.529,-2.697,4.845,-0.044,-0.100,0.178

Bond to hydrogen, length, relaxed length, force on H away from its neighbour:
C1–H11 1.123 1.061 -2.106
C3–H12 1.078 1.088 0.267
C3–H13 1.095 1.092 -0.128
C4–H14 1.060 1.083 0.846
C5–H15 1.077 1.082 0.179
C6–H16 1.132 1.093 -1.055
C8–H17 1.140 1.097 -1.009
C8–H18 1.068 1.091 0.757
C10–H19 1.056 1.061 0.199